Computed conformers (gas phase, atoms numbered as in the SMILES, hydrogens last, ±0.4 kJ/mol):

**CC/C=C\C(=O)OCBr**

conformer: shape | relative energy (kJ/mol)
- 1: C1-C2-C3-C4 -105°; C3-C4-C5-O6 9°; C4-C5-O7-C8 -178°; C5-O7-C8-Br9 85° | 0.0
- 2: C1-C2-C3-C4 88°; C3-C4-C5-O6 -178°; C4-C5-O7-C8 -175°; C5-O7-C8-Br9 87° | 6.1
- 3: C1-C2-C3-C4 -99°; C3-C4-C5-O6 10°; C4-C5-O7-C8 -179°; C5-O7-C8-Br9 -179° | 8.6
- 4: C1-C2-C3-C4 123°; C3-C4-C5-O6 -178°; C4-C5-O7-C8 180°; C5-O7-C8-Br9 -177° | 13.9

**FC(F)(F)[C@H]1CSCN1**

conformer: shape; relative energy (kJ/mol)
- 1: F1-C2-C5-C6 172°; 0.0
- 2: F1-C2-C5-C6 -176°; 11.0

**COC[C@H]1CCC=C[C@H]1F**

conformer: shape | relative energy (kJ/mol)
- 1: C1-O2-C3-C4 176°; O2-C3-C4-C5 176° | 0.0
- 2: C1-O2-C3-C4 -177°; O2-C3-C4-C5 67° | 1.3
- 3: C1-O2-C3-C4 177°; O2-C3-C4-C5 55° | 4.5
- 4: C1-O2-C3-C4 -81°; O2-C3-C4-C5 178° | 7.2

**COC[C@H]1CCC=C[C@@H]1F**

- 1: C1-O2-C3-C4 -178°; O2-C3-C4-C5 -58° | 0.0
- 2: C1-O2-C3-C4 179°; O2-C3-C4-C5 63° | 1.8
- 3: C1-O2-C3-C4 -179°; O2-C3-C4-C5 174° | 5.4
- 4: C1-O2-C3-C4 78°; O2-C3-C4-C5 59° | 6.3

**C#CC/C(=C/Cc1ccccc1)C1CC1**

- 1: C2-C3-C4-C5 -119°; C4-C5-C6-C7 113°; C5-C6-C7-C8 -31°; C3-C4-C13-C14 65° | 0.0
- 2: C2-C3-C4-C5 120°; C4-C5-C6-C7 124°; C5-C6-C7-C8 115°; C3-C4-C13-C14 -62° | 1.3
- 3: C2-C3-C4-C5 -120°; C4-C5-C6-C7 -119°; C5-C6-C7-C8 -111°; C3-C4-C13-C14 131° | 1.5
- 4: C2-C3-C4-C5 -104°; C4-C5-C6-C7 -116°; C5-C6-C7-C8 -151°; C3-C4-C13-C14 -134° | 2.8
- 5: C2-C3-C4-C5 -1°; C4-C5-C6-C7 -62°; C5-C6-C7-C8 -44°; C3-C4-C13-C14 52° | 4.1

**C[C@](O)(CCO)c1cc(C(=O)CO)cnc1N**

- 1: C1-C2-O3-H21 -139°; C1-C2-C4-C5 -177°; C2-C4-C5-O6 -56°; C4-C5-O6-H26 98°; C1-C2-C7-C8 46°; hydrogen bond O3-H···O6 1.94 Å; hydrogen bond O13-H···O11 1.99 Å; hydrogen bond N17-H···O3 1.99 Å | 0.0
- 2: C1-C2-O3-H21 -140°; C1-C2-C4-C5 -177°; C2-C4-C5-O6 -56°; C4-C5-O6-H26 99°; C1-C2-C7-C8 46°; hydrogen bond O3-H···O6 1.93 Å; hydrogen bond O13-H···O11 1.98 Å; hydrogen bond N17-H···O3 2.00 Å | 3.9
- 3: C1-C2-O3-H21 -50°; C1-C2-C4-C5 -79°; C2-C4-C5-O6 62°; C4-C5-O6-H26 177°; C1-C2-C7-C8 21°; hydrogen bond O13-H···O11 1.97 Å; hydrogen bond N17-H···O3 1.98 Å | 11.0
- 4: C1-C2-O3-H21 -49°; C1-C2-C4-C5 -170°; C2-C4-C5-O6 87°; C4-C5-O6-H26 -165°; C1-C2-C7-C8 -110°; hydrogen bond O13-H···O11 1.97 Å; hydrogen bond N17-H···O6 2.26 Å | 23.1
- 5: C1-C2-O3-H21 -57°; C1-C2-C4-C5 -177°; C2-C4-C5-O6 73°; C4-C5-O6-H26 39°; C1-C2-C7-C8 -109°; hydrogen bond O13-H···O11 1.98 Å | 30.2